Calculated positions (Å), displacements from the relaxed shape (Å), forces (eV/Å, ±0.009) and work on the way back, half of force times distance (eV), distorted molecules. Atoms in the order of the SMILES, hydrogens last

N#CCOC(=N)CCl:

13
positions, displacements, forces, work
N 1.246 -2.211 -2.977 0.023 0.041 -0.017 0.773 -1.818 -1.285 0.017
C 0.832 -1.346 -2.368 -0.001 0.006 -0.018 -0.538 1.610 1.104 0.005
C 0.359 -0.207 -1.601 0.020 -0.018 0.013 -0.770 0.627 -0.981 0.020
O 0.270 -0.604 -0.267 0.052 -0.030 -0.018 -0.725 0.916 1.622 0.047
C -0.202 0.409 0.578 0.024 -0.003 0.016 -0.078 0.062 -2.104 0.018
N -0.475 1.562 0.116 0.027 0.003 -0.004 0.007 -0.483 0.906 0.002
C -0.337 -0.145 1.929 -0.035 -0.006 -0.033 1.646 -0.348 1.761 0.057
Cl -0.884 1.038 3.132 -0.010 -0.024 0.007 -0.159 0.129 -0.128 0.001
H 1.025 0.636 -1.705 -0.008 -0.008 0.010 0.421 0.170 -0.079 0.003
H -0.604 0.156 -2.028 0.021 0.031 -0.019 0.420 -0.410 0.503 0.007
H -0.835 2.146 0.890 -0.018 -0.014 0.015 0.269 -0.311 -0.545 0.004
H 0.685 -0.458 2.297 0.002 0.016 0.024 -1.151 0.085 -0.557 0.007
H -1.007 -0.988 1.984 -0.024 -0.003 0.002 -0.116 -0.227 -0.219 -0.002

Sum of the work: 0.187 eV. Energy above the relaxed shape: 0.188 eV

C=CCC[C@@H](Cl)CF:

18
positions, displacements, forces, work
C 2.451 1.188 -0.344 0.000 0.000 0.000 1.527 0.701 -2.659 0.000
C 1.767 0.526 0.516 0.019 -0.053 -0.094 -1.843 1.743 5.712 0.332
C 1.170 -0.797 0.485 0.000 0.000 0.000 -0.152 -1.183 -0.871 0.000
C -0.356 -0.795 0.576 0.000 0.000 0.000 0.012 0.100 -0.003 0.000
C -1.031 -0.001 -0.522 0.000 0.000 0.000 0.009 0.002 0.003 0.000
Cl -0.726 -0.742 -2.127 0.000 0.000 0.000 0.000 -0.007 -0.004 0.000
C -2.535 0.055 -0.367 0.000 0.000 0.000 -0.004 0.006 -0.016 0.000
F -2.838 0.718 0.813 0.000 0.000 0.000 0.005 0.004 0.016 0.000
H 2.657 0.696 -1.285 0.000 0.000 0.000 0.199 0.177 -0.272 0.000
H 2.841 2.187 -0.206 0.000 0.000 0.000 -0.119 -0.104 0.148 0.000
H 1.551 1.104 1.540 0.000 0.000 0.000 0.406 -1.191 -2.039 0.000
H 1.483 -1.243 -0.460 0.000 0.000 0.000 -0.145 -0.381 -0.041 0.000
H 1.557 -1.428 1.287 0.000 0.000 0.000 0.065 0.113 0.013 0.000
H -0.669 -0.356 1.526 0.000 0.000 0.000 0.009 0.018 0.001 0.000
H -0.732 -1.820 0.550 0.000 0.000 0.000 0.043 0.009 0.008 0.000
H -0.625 1.007 -0.579 0.000 0.000 0.000 -0.006 -0.002 0.007 0.000
H -2.992 0.599 -1.190 0.000 0.000 0.000 -0.002 0.004 -0.002 0.000
H -2.953 -0.950 -0.310 0.000 0.000 0.000 -0.006 -0.008 -0.002 0.000

Sum of the work: 0.332 eV. Energy above the relaxed shape: 0.349 eV

CC(C)(C)CC(=O)C[C@@H](O)S:

27
positions, displacements, forces, work
C 1.197 1.307 1.740 0.094 -0.015 0.113 -8.354 -5.296 -5.591 0.669
C 1.321 0.889 0.279 -0.073 0.005 0.086 0.884 0.130 -2.376 0.134
C 2.811 0.675 0.073 -0.087 0.023 0.032 -3.823 -7.109 2.507 -0.125
C 0.886 1.964 -0.822 -0.079 -0.006 -0.030 4.556 -1.380 9.806 0.323
C 0.636 -0.403 -0.114 -0.064 0.041 0.005 2.186 -0.979 -0.042 0.090
C -0.749 -0.545 -0.110 0.051 -0.016 -0.134 -9.541 2.667 5.508 0.634
O -1.569 0.440 0.316 -0.051 0.001 0.126 3.689 -3.806 -2.725 0.268
C -1.491 -2.066 0.098 -0.114 -0.139 0.144 3.068 4.306 -11.298 1.288
C -2.875 -2.115 -0.387 -0.011 -0.144 -0.014 7.096 24.541 2.396 1.823
O -3.637 -1.353 0.691 -0.003 -0.018 0.086 -2.162 -8.618 -1.714 -0.007
S -3.259 -1.376 -2.145 -0.048 0.029 -0.064 0.461 -1.074 1.269 0.067
H 1.629 2.093 1.831 -0.030 -0.139 -0.027 5.002 9.710 1.239 0.767
H 0.118 1.424 1.832 0.074 -0.101 0.060 -0.097 0.629 0.527 0.020
H 1.438 0.716 2.474 0.026 0.163 0.136 1.838 -4.027 3.349 0.077
H 3.133 0.387 -0.850 -0.011 0.056 0.123 0.313 -1.567 -2.747 0.215
H 3.213 1.519 0.148 -0.232 -0.054 -0.097 3.799 6.800 1.879 0.715
H 3.015 -0.137 0.865 -0.235 -0.024 0.130 0.832 1.455 -1.222 0.195
H 1.377 2.856 -0.664 -0.148 -0.031 -0.063 1.959 2.044 0.958 0.207
H 1.122 1.802 -1.683 -0.049 0.139 0.136 1.983 -2.998 -9.761 0.921
H 0.035 2.267 -0.622 0.130 0.076 0.081 -8.740 1.989 0.987 0.453
H 0.861 -0.657 -1.145 -0.054 0.085 0.008 0.916 -0.310 -0.291 0.039
H 0.922 -1.263 0.532 -0.200 -0.020 0.031 0.541 0.286 -0.447 0.064
H -1.095 -2.417 0.872 0.131 -0.040 -0.069 1.832 -2.769 7.254 0.075
H -0.777 -2.589 -0.696 0.032 -0.068 0.066 -1.559 0.283 1.011 0.001
H -3.188 -2.853 -0.404 0.002 0.157 -0.007 -9.480 -21.601 -0.648 1.703
H -3.375 -0.531 0.700 -0.082 -0.095 0.031 2.676 6.752 -0.235 0.434
H -2.861 -0.113 -1.975 -0.134 0.056 -0.053 0.124 -0.056 0.405 0.021

Sum of the work: 11.067 eV. Energy above the relaxed shape: 10.004 eV